Electron affinities of radicals (calculated, gas phase, 298.15 K, from a machine-learned potential, ±2 kJ/mol)

radical                          anion                             electron affinity (kJ/mol)
C=C[C](N)C(=O)NCCO               C=C[C-](N)C(=O)NCCO               168
C=CC([NH])C(=O)NCCO              C=CC([NH-])C(=O)NCCO              198
C=CC(N)C(=O)[N]CCO               C=CC(N)C(=O)[N-]CCO               327
C=CC(N)C(=O)NCC[O]               C=CC(N)C(=O)NCC[O-]               246
N#C[C]1CC(C(N)=O)CCC1=O          N#C[C-]1CC(C(N)=O)CCC1=O          270
N#CC1C[C](C(N)=O)CCC1=O          N#CC1C[C-](C(N)=O)CCC1=O          214
N#CC1CC(C([NH])=O)CCC1=O         N#CC1CC(C([NH-])=O)CCC1=O         346
N#CC1CC(C(N)=O)C[CH]C1=O         N#CC1CC(C(N)=O)C[CH-]C1=O         248
ClC1=NC(c2ccccc2)=C[N]1          Clc1nc(-c2ccccc2)c[n-]1           285
CCC1CCCC[C]1C(C)=O               CCC1CCCC[C-]1C(C)=O               151
[CH2]C(=O)C1CCCCC1CC             [CH2-]C(=O)C1CCCCC1CC             182
[CH2]C(=O)C1CCN(S)CC1            [CH2-]C(=O)C1CCN(S)CC1            197
CC(=O)[C]1CCN(S)CC1              CC(=O)[C-]1CCN(S)CC1              171
CC(=O)C1CCN([S])CC1              CC(=O)C1CCN([S-])CC1              147
C=C(C)C1CCC(c2ccc([NH])cc2)C1    C=C(C)C1CCC(c2ccc([NH-])cc2)C1    156
[CH2]S(=O)(=O)CC(=O)OCC(=O)O     [CH2-]S(=O)(=O)CC(=O)OCC(=O)O     301
CS(=O)(=O)[CH]C(=O)OCC(=O)O      CS(=O)(=O)[CH-]C(=O)OCC(=O)O      364
CS(=O)(=O)CC(=O)O[CH]C(=O)O      CS(=O)(=O)CC(=O)O[CH-]C(=O)O      224
CS(=O)(=O)CC(=O)OCC([O])=O       CS(=O)(=O)CC(=O)OCC(=O)[O-]       419
[CH2]C(=O)Nc1nc2ccc(OC)cc2[nH]1  [CH2-]C(=O)Nc1nc2ccc(OC)cc2[nH]1  239
COc1ccc2c(c1)[N]C(NC(C)=O)=N2    COc1ccc2nc(NC(C)=O)[n-]c2c1       287
CP(C)[CH]C(=O)Cc1ccco1           CP(C)[CH-]C(=O)Cc1ccco1           217
CP(C)CC(=O)[CH]c1ccco1           CP(C)CC(=O)[CH-]c1ccco1           191